Isomers of C14H17F3 (computed, gas phase, 298.15 K, ±1.1 kJ/mol)

| isomer | ΔH relative to the lowest isomer listed (kJ/mol) |
| --- | --- |
| CC(C)(C)/C=C\Cc1ccc(C(F)(F)F)cc1 | 17 |
| CC(C)(C)/C=C/Cc1ccc(C(F)(F)F)cc1 | 0 |